Calculated reaction thermochemistry (gas phase, 298.15 K, from a machine-learned potential, ±0.6 kcal/mol)

| reaction | type | reaction enthalpy (kcal/mol) | ΔG (kcal/mol) |
| --- | --- | --- | --- |
| OCCNCC(F)(F)F + C ⇌ CCNCCO + FC(F)F | exchange of groups with methane | 8.0 | 6.1 |
| OCCNCC(F)(F)F + ClCl ⇌ OCC(Cl)NCC(F)(F)F + Cl | chlorination of a saturated carbon | -33.5 | -32.8 |
| OCCNCC(F)(F)F ⇌ C=CNCC(F)(F)F + O | loss of water | 5.5 | -5.8 |
| OCCNCC(F)(F)F + ClCl ⇌ OC(Cl)CNCC(F)(F)F + Cl | chlorination of a saturated carbon | -34.1 | -33.0 |